Conformers of CC(=O)N[C@H]1CCN(Cc2ccccc2)C(=O)C1 (calculated, gas phase, atoms numbered as in the SMILES, hydrogens last, ±0.4 kJ/mol):

conformer	shape	relative energy (kJ/mol)
1	C1-C2-N4-C5 -177°; C2-N4-C5-C6 69°; C7-N8-C9-C10 72°; N8-C9-C10-C11 -104°	0.0
2	C1-C2-N4-C5 177°; C2-N4-C5-C6 73°; C7-N8-C9-C10 -78°; N8-C9-C10-C11 113°	4.4
3	C1-C2-N4-C5 178°; C2-N4-C5-C6 77°; C7-N8-C9-C10 77°; N8-C9-C10-C11 65°	4.6
4	C1-C2-N4-C5 -179°; C2-N4-C5-C6 75°; C7-N8-C9-C10 -70°; N8-C9-C10-C11 -71°	4.9
5	C1-C2-N4-C5 174°; C2-N4-C5-C6 158°; C7-N8-C9-C10 -68°; N8-C9-C10-C11 112°	9.3